Computed proton affinities of CC(=O)Nc1ccncc1C(=O)O (isolated molecules, 298.15 K, from a machine-learned potential, ±0.6 kcal/mol)

ion formed                 atom  proton affinity (kcal/mol)
CC(=O)Nc1cc[nH+]cc1C(=O)O  N     226.8
CC(=[OH+])Nc1ccncc1C(=O)O  O     207.8